Bonds broken and formed (calculated, gas phase, 298.15 K, bond dissociation enthalpies in kcal/mol, from a machine-learned potential, ±0.5 kcal/mol)

CC(C)CNS(C)(=O)=O + Cl → CS(=O)(=O)NCCl + CCC; broken C-C in CC(C)CNS(C)(=O)=O 84.1, Cl-H in Cl 103.0; formed C-Cl in CS(=O)(=O)NCCl 80.9, C-H in CCC 98.4; ΔH 187.1 - 179.3 = 7.8 kcal/mol